Conformers of CC(C)/C=C\C=C\C=O (calculated, isolated molecules, atoms numbered as in the SMILES, hydrogens last, ±0.1 kcal/mol)

conformer: shape | energy above the lowest (kcal/mol)
1: C1-C2-C4-C5 119°; C4-C5-C6-C7 180°; C6-C7-C8-O9 -180° | 0.00
2: C1-C2-C4-C5 -119°; C4-C5-C6-C7 180°; C6-C7-C8-O9 0° | 1.70
3: C1-C2-C4-C5 -105°; C4-C5-C6-C7 35°; C6-C7-C8-O9 180° | 3.00
4: C1-C2-C4-C5 64°; C4-C5-C6-C7 180°; C6-C7-C8-O9 -180° | 3.15
5: C1-C2-C4-C5 63°; C4-C5-C6-C7 180°; C6-C7-C8-O9 0° | 4.73